**Enthalpies of isomers of C11H11NO2, computed (gas phase, 298.15 K, machine-learned potential, ±0.6 kcal/mol)**

isomer: enthalpy above the lowest of these (kcal/mol)
- C#CCC(=N)OCOc1ccccc1: 40.4
- C#CCNC(=O)c1cccc(CO)c1: 22.9
- OCc1cc(Cc2ccccc2)no1: 20.8
- CO/C=C(\O)Cc1ccc(C#N)cc1: 13.2
- O=C(CC(=O)C1CC1)c1ccncc1: 11.0
- N#Cc1ccc([C@@H](CO)CC=O)cc1: 0.0